Enthalpies of isomers, calculated (gas phase, 298.15 K, ±0.3 kcal/mol)

C10H10N2O:

{"isomer": "CC(=O)/C=C/C=N/c1ccncc1", "relative_enthalpy_kcal_per_mol": 0.0}
{"isomer": "CC(=O)/C=C\\C=N\\c1ccncc1", "relative_enthalpy_kcal_per_mol": 1.3}
{"isomer": "CC(=O)/C=C/C=N\\c1ccncc1", "relative_enthalpy_kcal_per_mol": 1.5}
{"isomer": "CC(=O)/C=C\\C=N/c1ccncc1", "relative_enthalpy_kcal_per_mol": 4.3}

C9H6F2N6O2:

{"isomer": "O=C(CC(F)F)c1ncc(/C=C/c2nnon2)nn1", "relative_enthalpy_kcal_per_mol": 0.0}
{"isomer": "O=C(CC(F)F)c1ncc(/C=C\\c2nnon2)nn1", "relative_enthalpy_kcal_per_mol": 3.9}

C14H18N2O2:

{"isomer": "CO[C@]1(/C=N/O)C[C@@H]2CCC[C@@H]2c2ccncc21", "relative_enthalpy_kcal_per_mol": 0.0}
{"isomer": "CO[C@]1(/C=N/O)C[C@H]2CCC[C@H]2c2ccncc21", "relative_enthalpy_kcal_per_mol": 0.4}
{"isomer": "CO[C@]1(/C=N\\O)C[C@H]2CCC[C@H]2c2ccncc21", "relative_enthalpy_kcal_per_mol": 0.8}
{"isomer": "CO[C@]1(/C=N/O)C[C@@H]2CCC[C@H]2c2ccncc21", "relative_enthalpy_kcal_per_mol": 1.8}

C7H9F3O3:

{"isomer": "O=C1[C@H](CO)CC[C@H]1OC(F)(F)F", "relative_enthalpy_kcal_per_mol": 0.0}
{"isomer": "O=C1[C@H](CO)CC[C@@H]1OC(F)(F)F", "relative_enthalpy_kcal_per_mol": 0.6}